## Computed interaction energies (gas phase, molecules kept rigid in the shapes that they have in contact, zero with the same shapes far apart, ±0.1 kcal/mol)

### furan, c1ccoc1 and carbon dioxide, O=C=O, O···C

distance (Å)  interaction energy (kcal/mol)
2.37          -0.5
2.57          -2.5
2.77          -2.9
2.97          -2.7
3.17          -2.3
3.47          -1.6
3.77          -1.2
4.27          -0.6
4.77          -0.4
5.77          -0.2
6.77          -0.1
8.77          0.0

### CS[C@@H](C)Br and acetic acid, CC(=O)O, Br···C

distance (Å)  interaction energy (kcal/mol)
3.74          -2.4
3.94          -3.6
4.14          -3.9
4.34          -3.7
4.54          -3.3
4.84          -2.7
5.14          -2.1
5.64          -1.3
6.14          -0.9
7.14          -0.4
8.14          -0.2
10.14         -0.1